**Proton affinities (computed, gas phase, 298.15 K, ±3 kJ/mol)**

C=CC(OC)C1CCOC(N)N1

{"ion_formed": "C=CC(OC)C1CCOC(N)[NH2+]1", "atom": "N", "proton_affinity_kj_per_mol": 965.3}
{"ion_formed": "C=CC(OC)C1CCOC([NH3+])N1", "atom": "N", "proton_affinity_kj_per_mol": 946.6}

C=CC(OCC(C)=O)(c1cn[nH]n1)C(C)O

{"ion_formed": "C=CC(OCC(C)=O)(c1cn[nH]n1)C(C)[OH2+]", "atom": "O", "proton_affinity_kj_per_mol": 927.2}
{"ion_formed": "C=CC(OCC(C)=O)(c1cn[nH][nH+]1)C(C)O", "atom": "N", "proton_affinity_kj_per_mol": 921.1}
{"ion_formed": "C=CC(OCC(C)=O)(c1c[nH+][nH]n1)C(C)O", "atom": "N", "proton_affinity_kj_per_mol": 873.7}
{"ion_formed": "C=CC([OH+]CC(C)=O)(c1cn[nH]n1)C(C)O", "atom": "O", "proton_affinity_kj_per_mol": 870.9}

C=CC([Si](C)(CBr)c1ccccc1)S(N)(=O)=O

{"ion_formed": "C=CC([Si](C)(CBr)c1ccccc1)S(N)(=O)=[OH+]", "atom": "O", "proton_affinity_kj_per_mol": 850.8}

C=CC(c1cnsn1)(C(N)[N+](=O)[O-])C(Br)(NC(C)=O)[N+](=O)[O-]

{"ion_formed": "C=CC(c1cnsn1)(C([NH3+])[N+](=O)[O-])C(Br)(NC(C)=O)[N+](=O)[O-]", "atom": "N", "proton_affinity_kj_per_mol": 875.0}
{"ion_formed": "C=CC(c1cnsn1)(C(N)[N+](=O)[O-])C(Br)(NC(C)=[OH+])[N+](=O)[O-]", "atom": "O", "proton_affinity_kj_per_mol": 869.5}
{"ion_formed": "C=CC(c1cns[nH+]1)(C(N)[N+](=O)[O-])C(Br)(NC(C)=O)[N+](=O)[O-]", "atom": "N", "proton_affinity_kj_per_mol": 862.3}
{"ion_formed": "C=CC(c1c[nH+]sn1)(C(N)[N+](=O)[O-])C(Br)(NC(C)=O)[N+](=O)[O-]", "atom": "N", "proton_affinity_kj_per_mol": 828.1}

C=CC(c1nnsn1)(C(C)C(Br)Br)n1cnnn1

{"ion_formed": "C=CC(c1nnsn1)(C(C)C(Br)Br)n1c[nH+]nn1", "atom": "N", "proton_affinity_kj_per_mol": 891.5}
{"ion_formed": "C=CC(c1nnsn1)(C(C)C(Br)Br)n1cn[nH+]n1", "atom": "N", "proton_affinity_kj_per_mol": 877.9}
{"ion_formed": "C=CC(c1nnsn1)(C(C)C(Br)Br)n1cnn[nH+]1", "atom": "N", "proton_affinity_kj_per_mol": 844.6}
{"ion_formed": "C=CC(c1nsn[nH+]1)(C(C)C(Br)Br)n1cnnn1", "atom": "N", "proton_affinity_kj_per_mol": 844.1}
{"ion_formed": "C=CC(c1nns[nH+]1)(C(C)C(Br)Br)n1cnnn1", "atom": "N", "proton_affinity_kj_per_mol": 816.7}
{"ion_formed": "C=CC(c1n[nH+]sn1)(C(C)C(Br)Br)n1cnnn1", "atom": "N", "proton_affinity_kj_per_mol": 784.7}

C=CC1(C(=O)CS)CCCCC(N(C)C)C1

{"ion_formed": "C=CC1(C(=O)CS)CCCCC([NH+](C)C)C1", "atom": "N", "proton_affinity_kj_per_mol": 1004.6}

C=CC1(C(C)(C)C)CCCCC1C(=O)OC

{"ion_formed": "C=CC1(C(C)(C)C)CCCCC1C(=[OH+])OC", "atom": "O", "proton_affinity_kj_per_mol": 854.3}

C=CC1(C(C)CS(=O)(=O)Nc2ncon2)CCNC1

{"ion_formed": "C=CC1(C(C)CS(=O)(=O)Nc2ncon2)CC[NH2+]C1", "atom": "N", "proton_affinity_kj_per_mol": 989.9}

C=CC1(C(F)(F)F)CCSC(C#N)(P(C)C)C1

{"ion_formed": "C=CC1(C(F)(F)F)CCSC(C#N)([PH+](C)C)C1", "atom": "P", "proton_affinity_kj_per_mol": 911.2}
{"ion_formed": "C=CC1(C(F)(F)F)CCSC(C#[NH+])(P(C)C)C1", "atom": "N", "proton_affinity_kj_per_mol": 836.2}
{"ion_formed": "C=CC1(C(F)(F)F)CC[SH+]C(C#N)(P(C)C)C1", "atom": "S", "proton_affinity_kj_per_mol": 814.1}